Molecules relaxed and distorted, calculated positions (Å). Atoms in the order of the SMILES, hydrogens last

# O=C[C@@H](O)CC(F)(F)F

Relaxed:
14
positions
O -1.23 2.42 0.33
C -0.64 1.55 -0.27
C 0.36 0.67 0.45
O 0.45 1.05 1.79
C -0.01 -0.81 0.40
C 0.22 -1.48 -0.93
F -0.04 -2.79 -0.86
F 1.48 -1.34 -1.35
F -0.57 -0.97 -1.89
H -0.79 1.38 -1.34
H 1.33 0.81 -0.05
H -0.14 1.81 1.90
H 0.62 -1.33 1.13
H -1.05 -0.97 0.69

2.69 eV higher:
14
positions
O -1.20 2.43 0.31
C -0.61 1.57 -0.36
C 0.29 0.72 0.60
O 0.48 1.00 1.76
C 0.06 -0.75 0.46
C 0.32 -1.55 -0.90
F 0.10 -2.85 -0.92
F 1.58 -1.34 -1.38
F -0.54 -0.95 -1.82
H -0.76 1.35 -1.37
H 1.40 0.84 -0.16
H -0.20 1.78 1.90
H 0.62 -1.39 1.13
H -1.10 -1.01 0.79

# O=C(O)C[C@@H]1O[C@H]1OC(F)(F)F

3.89 eV higher:
17
positions
O 2.66 0.71 -0.27
C 1.88 1.23 -1.02
O 2.27 2.32 -1.72
C 0.52 0.67 -1.50
C 0.12 -0.44 -0.67
O -1.32 -0.74 -0.86
C -0.78 -0.35 0.33
O -0.52 -1.27 1.32
C -1.83 -1.38 2.34
F -2.80 -1.56 1.65
F -1.37 -2.54 3.06
F -1.82 -0.28 3.10
H 3.02 2.54 -1.49
H -0.18 1.48 -1.45
H 0.49 0.47 -2.68
H 0.77 -1.16 -0.76
H -1.14 0.58 0.93

Relaxed:
17
positions
O 2.56 0.75 -0.26
C 1.87 1.23 -1.12
O 2.24 2.30 -1.85
C 0.51 0.73 -1.53
C 0.11 -0.47 -0.73
O -1.29 -0.82 -0.81
C -0.77 -0.37 0.41
O -0.61 -1.34 1.40
C -1.65 -1.44 2.27
F -2.80 -1.68 1.65
F -1.39 -2.43 3.09
F -1.81 -0.32 2.98
H 3.12 2.56 -1.53
H -0.21 1.54 -1.40
H 0.53 0.50 -2.59
H 0.77 -1.32 -0.75
H -1.15 0.58 0.78